Bond lengths and angles, calculated (isolated molecules, atoms numbered as in the SMILES, hydrogens last)

C=CCC(=O)/N=C/[Si](C)(C)C:

bond: length (Å)
- C1=C2: 1.331
- C2-C3: 1.493
- C3-C4: 1.510
- C4=O5: 1.207
- C4-N6: 1.420
- N6=C7: 1.283
- C7-Si8: 1.889
- Si8-C9: 1.865
- Si8-C10: 1.857
- Si8-C11: 1.866

angle: value (degrees)
- C1-C2-C3: 123.5
- C2-C3-C4: 113.1
- C3-C4-O5: 124.3
- C3-C4-N6: 112.8
- O5-C4-N6: 122.7
- C4-N6-C7: 116.6
- N6-C7-Si8: 121.0
- C7-Si8-C9: 107.1
- C7-Si8-C10: 108.4
- C7-Si8-C11: 107.3
- C9-Si8-C10: 111.9
- C9-Si8-C11: 110.2
- C10-Si8-C11: 111.7

COC(=O)[C@@H]1CC[C@H](C=O)C[C@@H]1NC(C)=O:

bond: length (Å)
- C1-O2: 1.434
- O2-C3: 1.336
- C3=O4: 1.210
- C3-C5: 1.517
- C5-C6: 1.533
- C6-C7: 1.525
- C7-C8: 1.520
- C8-C9: 1.505
- C9=O10: 1.207
- C8-C11: 1.533
- C11-C12: 1.529
- C12-N13: 1.447
- N13-C14: 1.360
- C14-C15: 1.508
- C14=O16: 1.220
- C12-C5: 1.531

angle: value (degrees)
- C1-O2-C3: 114.8
- O2-C3-O4: 122.6
- O2-C3-C5: 111.9
- O4-C3-C5: 125.5
- C3-C5-C6: 112.1
- C3-C5-C12: 112.4
- C6-C5-C12: 109.6
- C5-C6-C7: 111.4
- C6-C7-C8: 110.8
- C7-C8-C9: 112.8
- C7-C8-C11: 111.3
- C9-C8-C11: 109.1
- C8-C9-O10: 124.7
- C8-C11-C12: 110.6